## Computed electron affinities of radicals (gas phase, 298.15 K, ±1.9 kJ/mol)

| radical | anion | electron affinity (kJ/mol) |
| --- | --- | --- |
| CSCOS([O])(=O)=O | CSCOS(=O)(=O)[O-] | 431 |